## Reaction energies (calculated, isolated molecules, 298.15 K, from a machine-learned potential, ±0.017 eV)

| reaction | heat of reaction (eV) | Gibbs energy of reaction (eV) |
| --- | --- | --- |
| [SiH3]CCCCl = C=CC[SiH3] + Cl (hydrogen chloride) | 0.601 | 0.147 |
| C=CC (propene) + C[SiH3] = C=CC[SiH3] + C (methane) | -0.028 | 0.016 |
| [SiH3]CC(Br)CBr = C=CC[SiH3] + BrBr (bromine) | 1.245 | 0.759 |
| [SiH3]CC1CC=CCC1 = C=CC[SiH3] + C=CC=C (1,3-butadiene) | 1.670 | 1.032 |
| [SiH3]CCCBr = C=CC[SiH3] + Br (hydrogen bromide) | 0.695 | 0.239 |
| C=C (ethylene) + CC[SiH3] = C=CC[SiH3] + C (methane) | -0.275 | -0.241 |
| CC(O)C[SiH3] = C=CC[SiH3] + O (water) | 0.506 | 0.015 |
| CC(Cl)C[SiH3] = C=CC[SiH3] + Cl (hydrogen chloride) | 0.716 | 0.253 |